Vibrations, calculated (isolated molecules, harmonic):

CCC/N=C(/CC1CC1)OC, C9H17NO:

Harmonic vibrations (cm^-1): 29, 64, 78, 101, 137, 150, 156, 224, 228, 261, 286, 315, 388, 428, 443, 478, 603, 729, 772, 779, 802, 816, 842, 876, 891, 912, 968, 1000, 1038, 1057, 1088, 1102, 1106, 1124, 1139, 1144, 1160, 1181, 1183, 1208, 1231, 1250, 1272, 1296, 1309, 1357, 1377, 1398, 1409, 1413, 1473, 1479, 1484, 1489, 1496, 1504, 1513, 1516, 1518, 1522, 1731, 3005, 3033, 3034, 3039, 3051, 3069, 3078, 3107, 3117, 3120, 3122, 3140, 3145, 3154, 3162, 3227, 3242
Zero-point energy: 659 kJ/mol
Entropy at 298.15 K (vibrations below 60 cm^-1 counted as 60): 465.0 J/(mol K)
Rotational constants (GHz): 1.441, 0.745, 0.571

CCC/N=C(\CCC(C)=O)OC, C9H17NO2:

Harmonic vibrations (cm^-1): 24, 40, 52, 64, 92, 108, 133, 168, 211, 217, 230, 252, 263, 306, 346, 402, 455, 476, 514, 582, 629, 642, 758, 772, 784, 857, 901, 908, 950, 992, 1025, 1054, 1068, 1099, 1109, 1140, 1180, 1186, 1197, 1215, 1229, 1260, 1271, 1321, 1324, 1333, 1372, 1386, 1401, 1411, 1416, 1458, 1468, 1474, 1478, 1486, 1488, 1503, 1507, 1510, 1514, 1534, 1738, 1775, 3005, 3033, 3035, 3043, 3044, 3055, 3057, 3062, 3084, 3105, 3108, 3114, 3117, 3133, 3135, 3161, 3164
Zero-point energy: 667 kJ/mol
Entropy at 298.15 K (vibrations below 60 cm^-1 counted as 60): 506.7 J/(mol K)
Rotational constants (GHz): 1.152, 0.594, 0.468

CCC/N=C(\COC)OC, C7H15NO2:

Harmonic vibrations (cm^-1): 52, 70, 86, 97, 112, 161, 197, 219, 234, 246, 264, 316, 367, 427, 449, 480, 591, 726, 756, 851, 908, 912, 956, 984, 1061, 1081, 1112, 1141, 1158, 1182, 1186, 1186, 1221, 1231, 1272, 1288, 1324, 1332, 1338, 1400, 1411, 1416, 1476, 1480, 1489, 1495, 1499, 1502, 1508, 1508, 1510, 1514, 1522, 1736, 3002, 3022, 3034, 3038, 3046, 3054, 3062, 3063, 3087, 3111, 3114, 3117, 3132, 3145, 3167
Zero-point energy: 582 kJ/mol
Entropy at 298.15 K (vibrations below 60 cm^-1 counted as 60): 457.4 J/(mol K)
Rotational constants (GHz): 1.610, 0.897, 0.670

CCC/N=C(/Cc1ccco1)OC, C10H15NO2:

Harmonic vibrations (cm^-1): 18, 26, 53, 76, 104, 113, 148, 205, 220, 236, 256, 289, 337, 356, 429, 472, 594, 610, 637, 673, 745, 762, 786, 819, 833, 879, 890, 900, 910, 938, 959, 1016, 1031, 1097, 1102, 1115, 1130, 1157, 1160, 1175, 1178, 1215, 1242, 1264, 1270, 1299, 1310, 1359, 1378, 1398, 1414, 1431, 1478, 1480, 1485, 1489, 1505, 1514, 1516, 1517, 1547, 1639, 1737, 3005, 3033, 3035, 3041, 3052, 3067, 3079, 3107, 3117, 3119, 3123, 3158, 3257, 3268, 3294
Zero-point energy: 626 kJ/mol
Entropy at 298.15 K (vibrations below 60 cm^-1 counted as 60): 491.2 J/(mol K)
Rotational constants (GHz): 1.335, 0.430, 0.365

CCC/N=C(\Cc1ccco1)OC, C10H15NO2:

Harmonic vibrations (cm^-1): 41, 62, 66, 93, 100, 132, 177, 212, 234, 241, 252, 322, 325, 357, 439, 488, 570, 610, 641, 684, 746, 756, 780, 814, 853, 877, 898, 904, 909, 924, 951, 1030, 1053, 1063, 1103, 1112, 1140, 1174, 1180, 1186, 1194, 1228, 1243, 1270, 1280, 1299, 1324, 1330, 1369, 1399, 1414, 1423, 1471, 1479, 1489, 1497, 1506, 1508, 1509, 1525, 1549, 1642, 1734, 3008, 3031, 3046, 3055, 3057, 3070, 3085, 3108, 3115, 3122, 3134, 3167, 3254, 3267, 3293
Zero-point energy: 628 kJ/mol
Entropy at 298.15 K (vibrations below 60 cm^-1 counted as 60): 482.9 J/(mol K)
Rotational constants (GHz): 0.993, 0.655, 0.468